Reaction thermochemistry (computed, gas phase, 298.15 K, machine-learned potential, ±0.8 kcal/mol):

reaction: type; ΔH (kcal/mol)
- Cc1ccc(-c2ccc(CN)cc2)cc1 + ClCl ⇌ NCc1ccc(-c2ccc(CCl)cc2)cc1 + Cl: chlorination of a saturated carbon; -27.4
- CC(=O)CNCCc1ccccc1 + CN ⇌ CN=C(C)CNCCc1ccccc1 + O: imine formation with methylamine; -0.5
- O=C(O)CC1CCCC1 + CN ⇌ CNC(=O)CC1CCCC1 + O: condensation of the acid with methylamine; -6.0
- O=C(O)C(CCO)C1CO1 + ClCl ⇌ O=C(O)C(C(Cl)CO)C1CO1 + Cl: chlorination of a saturated carbon; -28.2
- C=Cc1nccc(B(O)O)n1 + O[N+](=O)[O-] ⇌ C=Cc1ncc([N+](=O)[O-])c(B(O)O)n1 + O: nitration of the aromatic ring with nitric acid; -22.0